Computed electron affinities of radicals (isolated molecules, 298.15 K, machine-learned potential, ±0.5 kcal/mol)

radical                    anion                       electron affinity (kcal/mol)
[CH2]S(=O)(=O)C1CCC(N)CC1  [CH2-]S(=O)(=O)C1CCC(N)CC1  52.9
CS(=O)(=O)[C]1CCC(N)CC1    CS(=O)(=O)[C-]1CCC(N)CC1    42.6
CS(=O)(=O)C1CCC([NH])CC1   CS(=O)(=O)C1CCC([NH-])CC1   32.6